Conformers (calculated, isolated molecules, atoms numbered as in the SMILES, hydrogens last, machine-learned potential, ±0.1 kcal/mol)

C=C[C@@H]1CC[C@@H](C(C)C)C1=O:

conformer	shape	energy above the lowest (kcal/mol)
1	C1-C2-C3-C4 -11°; C5-C6-C7-C8 -65°	0.00
2	C1-C2-C3-C4 -123°; C5-C6-C7-C8 60°	0.61
3	C1-C2-C3-C4 -11°; C5-C6-C7-C8 -46°	0.69
4	C1-C2-C3-C4 -12°; C5-C6-C7-C8 71°	0.81
5	C1-C2-C3-C4 -123°; C5-C6-C7-C8 -169°	1.36

C=C[C@@H]1CC[C@H](C2CC2)C1=O:

conformer	shape	energy above the lowest (kcal/mol)
1	C1-C2-C3-C4 -11°; C5-C6-C7-C8 -88°	0.00
2	C1-C2-C3-C4 -14°; C5-C6-C7-C8 161°	0.33
3	C1-C2-C3-C4 -4°; C5-C6-C7-C8 156°	0.62
4	C1-C2-C3-C4 -13°; C5-C6-C7-C8 50°	0.80
5	C1-C2-C3-C4 -123°; C5-C6-C7-C8 93°	0.97